Isomers of C4H5F3O2, computed (isolated molecules, 298.15 K, from a machine-learned potential, ±0.19 kcal/mol):

| isomer | relative enthalpy (kcal/mol) |
| --- | --- |
| C[C@H]1O[C@@H]1OC(F)(F)F | 0.0 |
| C[C@H]1O[C@H]1OC(F)(F)F | 0.3 |